Bonds broken and formed (computed, gas phase, 298.15 K, bond dissociation enthalpies in kJ/mol, from a machine-learned potential, ±1.8 kJ/mol):

NCC#CCF + hydrogen ([H][H]) -> aminomethylacetylene (C#CCN) + fluoromethane (CF)
Broken: C-C in NCC#CCF 512.4, H-H in hydrogen ([H][H]) 435.4
Formed: C-H in aminomethylacetylene (C#CCN) 555.7, C-H in fluoromethane (CF) 422.7
ΔH = 947.8 - 978.4 = -30.6 kJ/mol